## Conformers of C=C[C@]1(NO)SCC[C@]1(/C=C\c1ncnc2nncnc12)/C=N/O (calculated, gas phase, atoms numbered as in the SMILES, hydrogens last, from a machine-learned potential, ±0.004 eV)

conformer: shape | energy above the lowest (eV)
1: C1-C2-C3-N4 -28°; C2-C3-N4-O5 -168°; C3-N4-O5-H29 50°; C8-C9-C10-C11 -110°; C10-C11-C12-N13 -116° | 0.000
2: C1-C2-C3-N4 121°; C2-C3-N4-O5 39°; C3-N4-O5-H29 127°; C8-C9-C10-C11 -138°; C10-C11-C12-N13 -30° | 0.053
3: C1-C2-C3-N4 -17°; C2-C3-N4-O5 -174°; C3-N4-O5-H29 -114°; C8-C9-C10-C11 -10°; C10-C11-C12-N13 -84°; hydrogen bond O5-H···N20 2.13 Å | 0.054
4: C1-C2-C3-N4 -125°; C2-C3-N4-O5 42°; C3-N4-O5-H29 120°; C8-C9-C10-C11 11°; C10-C11-C12-N13 -83°; hydrogen bond O5-H···N20 2.03 Å | 0.094
5: C1-C2-C3-N4 -28°; C2-C3-N4-O5 -167°; C3-N4-O5-H29 -133°; C8-C9-C10-C11 -105°; C10-C11-C12-N13 -114° | 0.114